**Reaction energies (computed, isolated molecules, 298.15 K, ±0.9 kcal/mol)**

| reaction | type | heat of reaction (kcal/mol) | ΔG (kcal/mol) |
| --- | --- | --- | --- |
| C=C(C)CC=CCCC(=O)O ⇌ C=C(C)C=C=CCCC(=O)O + [H][H] | reverse of the hydrogenation of the C=C bond | 34.8 | 26.5 |
| CNC(=O)C(O)[Si](C)(C)c1c(S(C)(=O)=O)nnc(C=NO)c1Cl + Br ⇌ CNC(=O)C(O)[Si](C)(C)c1c(S(C)(=O)=O)nnc(C=NO)c1Br + Cl | reverse of the exchange of bromine for chlorine | -1.6 | -1.2 |
| C=CCc1[nH]nc(-c2ccc(F)cc2)c1Cl + Cl ⇌ C=CCc1cc(-c2ccc(F)cc2)n[nH]1 + ClCl | reverse of the chlorination of the aromatic ring | 26.2 | 25.6 |